# Calculated geometry (isolated molecules, Å, at the energy minimum)

52
C20H28N2S2
C 0.4591 1.8958 -1.8549
H -0.0442 2.8636 2.1112
C -0.0150 -0.5983 -2.0309
H 0.5662 4.0482 -0.1197
H -0.9107 -0.4286 -2.6342
H 0.6625 -3.4975 2.0691
C -0.4973 -4.0199 0.3306
H -1.1745 -1.4771 -0.4328
C -1.4494 3.9519 -0.8401
H -0.3701 4.4579 4.0484
H -1.7962 4.9121 -0.4619
H -3.4964 -2.4739 2.1149
H -1.2861 -2.4858 3.2461
C 2.3207 1.3407 1.0378
C 0.9824 0.5291 -2.2867
H 2.3549 -3.5348 0.3872
C -0.5749 4.9337 2.0759
H 3.7989 -3.7418 -1.6633
H -1.7167 3.1549 1.6674
C 0.6333 -4.6054 -0.4715
C -0.4287 -0.6977 -0.5713
H 1.9152 0.3195 -1.7591
C -1.3961 -2.9211 2.2635
H -0.4496 2.1257 -2.4105
C -0.3146 -3.4864 1.6034
H 0.4542 5.2778 1.9519
C -2.6343 -2.9147 1.6314
C 0.1356 1.9935 -0.3557
H 3.1917 1.0921 1.5923
C -1.7853 -3.9686 -0.2003
H 1.2163 0.5532 -3.3510
H -1.2003 5.6210 1.5050
C 1.3247 1.6372 0.4236
C 1.9185 -2.5614 -1.5293
H 2.3849 -4.4658 -2.5563
C 2.7265 -3.8069 -1.7691
C -0.6939 3.5164 1.5239
N -0.9298 5.0836 3.4833
S -1.2125 0.8120 0.0385
H 0.9370 -5.5636 -0.0417
C 1.8474 -3.7123 -0.5530
H -1.9676 -4.3658 -1.1924
H -2.2957 3.2648 -0.8407
N -2.8406 -3.4342 0.4191
H 0.4292 -0.9276 0.0619
H -1.8934 4.8101 3.6276
S 0.6101 -2.1862 -2.6784
H 1.2036 2.6606 -2.0951
H -1.1320 4.1050 -1.8695
C -0.3200 3.4233 0.0414
H 2.4804 -1.6957 -1.2065
H 0.2726 -4.8125 -1.4797

Structure: C#C[C@@]1([C@@H](C)CCN)CC[C@@H](S[C@@H]2C[C@@H]2Cc2cccnc2)CS1

52
C20H28N2S2
N 3.8344 -0.7456 -1.6536
C -1.4561 1.4436 3.6962
H -2.6065 3.2836 4.1815
C -1.5498 0.7255 -0.5532
H -3.2326 -1.4909 -0.3357
C -0.0848 2.0447 3.8949
N 2.2304 -0.6870 2.7182
H 0.0648 -2.9281 -2.9706
C -2.7065 2.2439 3.9048
C 2.6300 -0.6755 -2.4860
C 1.4027 0.0691 3.4399
C 1.7275 -1.8592 -2.1611
H 4.2891 -1.6405 -1.7902
H -0.5492 -1.4235 -4.7698
H 2.6035 1.3887 0.1036
H -1.0246 -0.1929 1.3328
H 1.0359 2.7857 1.4793
H -1.2324 1.7165 -0.2231
H 0.5919 -0.1976 -4.2244
H 1.6071 -1.9225 -1.0779
C 0.9272 1.3218 3.0494
C 2.6303 -0.1979 1.5397
H 0.4674 0.0365 -0.8307
C 1.3673 1.8141 1.8252
S -3.2299 0.6548 1.6392
C -0.4453 0.1260 -1.4204
C -0.7839 -1.2626 -1.9812
C -2.3387 -1.5213 0.2903
H -1.8744 2.6713 1.9058
C -2.2758 1.8668 2.5098
C -2.0325 -1.2099 -2.7447
S -1.0386 -2.4234 -0.5788
C 0.3493 -1.8791 -2.8519
H 2.1271 0.2664 -2.2637
C 0.3937 -1.2692 -4.2515
H -3.5673 1.7369 4.3143
H -0.1078 3.1033 3.6278
H -2.5591 -2.1106 1.1793
H -3.9949 -1.1025 -3.8776
H -1.5316 0.3908 3.9383
H 4.5020 -0.0435 -1.9452
H 1.0922 -0.3459 4.3933
C -1.8917 -0.1189 0.6709
C -3.0782 -1.1462 -3.3436
H 3.2905 -0.8149 0.9463
H 1.1849 -1.7390 -4.8358
C 2.2343 1.0450 1.0595
H -0.2475 0.8031 -2.2557
H 2.8566 -0.6701 -3.5562
H -2.4563 0.8613 -1.1466
H 2.2617 -2.7660 -2.4599
H 0.1944 1.9851 4.9489

Structure: C#C[C@@]1([C@@H](C)CCN)CC[C@@H](S[C@H]2C[C@@H]2Cc2cccnc2)CS1